Reaction energies, computed (gas phase, 298.15 K, ±0.02 to 0.05 eV)

reaction: type; heat of reaction (eV); Gibbs energy of reaction (eV)
COCNC(=O)C(N)C(F)(F)F + O (water) → COCN + NC(C(=O)O)C(F)(F)F: hydrolysis of the C(=O)-N bond; 0.288; 0.205
COCNC(=O)C(N)C(F)(F)F + C (methane) → CC(N)C(F)(F)F + COCNC=O: exchange of groups with methane; 0.255; 0.126
COCNC(=O)C(N)C(F)(F)F + C (methane) → COCNC(=O)C(C)N + FC(F)F (fluoroform): exchange of groups with methane; 0.162; 0.070
COCNC(=O)C(N)C(F)(F)F + ClCl (chlorine) → NC(C(=O)NCOCCl)C(F)(F)F + Cl (hydrogen chloride): chlorination of a saturated carbon; -1.347; -1.311
CN(C)CNC(=O)COO → CN(C)CNC(=O)C=O + O (water): loss of water from the hydroperoxide; -2.421; -2.947
CN(C)CNC(=O)COO + ClCl (chlorine) → CN(C)C(Cl)NC(=O)COO + Cl (hydrogen chloride): chlorination of a saturated carbon; -1.425; -1.463
CN(C)CNC(=O)COO + CSC (dimethyl sulfide) → CN(C)CNC(=O)CO + CS(C)=O (dimethyl sulfoxide): oxidation of dimethyl sulfide by the hydroperoxide; -1.998; -2.046
CN(C)CNC(=O)COO + ClCl (chlorine) → CN(C)CNC(=O)C(Cl)OO + Cl (hydrogen chloride): chlorination of a saturated carbon; -1.225; -1.247
FC(F)(F)c1ccc(-c2ccccn2)cc1 (2-(4-(trifluoromethyl)phenyl)pyridine) + O[N+](=O)[O-] (nitric acid) → O=[N+]([O-])c1ccc(-c2ccc(C(F)(F)F)cc2)nc1 + O (water): nitration of the aromatic ring with nitric acid; -1.212; -1.145
FC(F)(F)c1ccc(-c2ccccn2)cc1 (2-(4-(trifluoromethyl)phenyl)pyridine) + ClCl (chlorine) → FC(F)(F)c1ccc(-c2ccccn2)c(Cl)c1 + Cl (hydrogen chloride): chlorination of the aromatic ring; -1.135; -1.104
FC(F)(F)c1ccc(-c2ccccn2)cc1 (2-(4-(trifluoromethyl)phenyl)pyridine) + O[N+](=O)[O-] (nitric acid) → O=[N+]([O-])c1cccc(-c2ccc(C(F)(F)F)cc2)n1 + O (water): nitration of the aromatic ring with nitric acid; -1.238; -1.169
FC(F)(F)c1ccc(-c2ccccn2)cc1 (2-(4-(trifluoromethyl)phenyl)pyridine) + C (methane) → Cc1ccc(-c2ccccn2)cc1 (2-(4-methylphenyl)pyridine) + FC(F)F (fluoroform): exchange of groups with methane; 0.234; 0.122
CCC1CCN(C(C)=O)CC1 + ClCl (chlorine) → CC(=O)N1CCC(CCCl)CC1 + Cl (hydrogen chloride): chlorination of a saturated carbon; -1.261; -1.223
CCC1CCN(C(C)=O)CC1 + ClCl (chlorine) → CCC1CCN(C(=O)CCl)CC1 + Cl (hydrogen chloride): chlorination of a saturated carbon; -1.102; -1.072
CCC1CCN(C(C)=O)CC1 + C (methane) → CC (ethane) + CC(=O)N1CCC(C)CC1: exchange of groups with methane; 0.094; 0.058
CC(=O)NC1COC(N(C)C)C1 + O (water) → CC(=O)O (acetic acid) + CN(C)C1CC(N)CO1: hydrolysis of the C(=O)-N bond; 0.295; 0.240
CC(=O)NC1COC(N(C)C)C1 + ClCl (chlorine) → CN(C)C1CC(NC(=O)CCl)CO1 + Cl (hydrogen chloride): chlorination of a saturated carbon; -1.194; -1.137
CC(=O)NC1COC(N(C)C)C1 + ClCl (chlorine) → CC(=O)NC1COC(Cl)(N(C)C)C1 + Cl (hydrogen chloride): chlorination of a saturated carbon; -1.563; -1.551
CC(=O)NC1COC(N(C)C)C1 + C (methane) → CC (ethane) + CN(C)C1CC(NC=O)CO1: exchange of groups with methane; 0.431; 0.419
CC(=O)Oc1ccc2nc(OC(C)=O)[nH]c2c1 + O[N+](=O)[O-] (nitric acid) → CC(=O)Oc1nc2ccc(OC(C)=O)c([N+](=O)[O-])c2[nH]1 + O (water): nitration of the aromatic ring with nitric acid; -1.234; -1.125
CC(=O)Oc1ccc2nc(OC(C)=O)[nH]c2c1 + O (water) → CC(=O)O (acetic acid) + CC(=O)Oc1ccc2nc(O)[nH]c2c1: hydrolysis of the C(=O)-O bond; -0.224; -0.293
CC(=O)Oc1ccc2nc(OC(C)=O)[nH]c2c1 + O (water) → CC(=O)O (acetic acid) + CC(=O)Oc1nc2ccc(O)cc2[nH]1: hydrolysis of the C(=O)-O bond; -0.069; -0.128
CC(=O)Oc1ccc2nc(OC(C)=O)[nH]c2c1 + ClCl (chlorine) → CC(=O)Oc1nc2ccc(OC(C)=O)c(Cl)c2[nH]1 + Cl (hydrogen chloride): chlorination of the aromatic ring; -1.234; -1.201
O=C1CC(C(F)(F)F)CN1S + C (methane) → CC1CC(=O)N(S)C1 + FC(F)F (fluoroform): exchange of groups with methane; 0.316; 0.244
O=C1CC(C(F)(F)F)CN1S + ClCl (chlorine) → O=C1C(Cl)C(C(F)(F)F)CN1S + Cl (hydrogen chloride): chlorination of a saturated carbon; -0.996; -0.982
O=C1CC(C(F)(F)F)CN1S + ClCl (chlorine) → O=C1CC(Cl)(C(F)(F)F)CN1S + Cl (hydrogen chloride): chlorination of a saturated carbon; -1.103; -1.058
Nc1ccc(Br)s1 + Cl (hydrogen chloride) → Nc1ccc(Cl)s1 + Br (hydrogen bromide): exchange of bromine for chlorine; 0.076; 0.077
Nc1ccc(Br)s1 + O[N+](=O)[O-] (nitric acid) → Nc1cc([N+](=O)[O-])c(Br)s1 + O (water): nitration of the aromatic ring with nitric acid; -1.116; -1.051
Nc1ccc(Br)s1 + O[N+](=O)[O-] (nitric acid) → Nc1sc(Br)cc1[N+](=O)[O-] + O (water): nitration of the aromatic ring with nitric acid; -1.471; -1.389
Nc1ccc(Br)s1 + ClCl (chlorine) → Nc1sc(Br)cc1Cl + Cl (hydrogen chloride): chlorination of the aromatic ring; -1.245; -1.223
CCC(CC(C)C)=NC + [H][H] (hydrogen) → CCC(CC(C)C)NC: hydrogenation of the C=N bond; -0.817; -0.451
CCC(CC(C)C)=NC + ClCl (chlorine) → CCC(CC(C)CCl)=NC + Cl (hydrogen chloride): chlorination of a saturated carbon; -1.329; -1.310
CCC(CC(C)C)=NC + ClCl (chlorine) → CCC(CC(C)C)=NCCl + Cl (hydrogen chloride): chlorination of a saturated carbon; -1.282; -1.257
CCC(CC(C)C)=NC + C (methane) → CC(C)C (isobutane) + CCC(C)=NC: exchange of groups with methane; 0.051; -0.050
COc1ccc2nc(N)[nH]c2c1 + ClCl (chlorine) → COc1cc2[nH]c(N)nc2cc1Cl + Cl (hydrogen chloride): chlorination of the aromatic ring; -1.182; -1.160
COc1ccc2nc(N)[nH]c2c1 + O[N+](=O)[O-] (nitric acid) → COc1ccc2nc(N)[nH]c2c1[N+](=O)[O-] + O (water): nitration of the aromatic ring with nitric acid; -1.242; -1.165
COc1ccc2nc(N)[nH]c2c1 + ClCl (chlorine) → Nc1nc2ccc(OCCl)cc2[nH]1 + Cl (hydrogen chloride): chlorination of a saturated carbon; -1.338; -1.308
COc1ccc2nc(N)[nH]c2c1 + ClCl (chlorine) → COc1cc(Cl)c2nc(N)[nH]c2c1 + Cl (hydrogen chloride): chlorination of the aromatic ring; -1.241; -1.223
Fc1cc(Cc2ccccc2)on1 + C (methane) → Cc1cc(F)no1 + Cc1ccccc1 (toluene): exchange of groups with methane; 0.095; -0.041
Fc1cc(Cc2ccccc2)on1 + O[N+](=O)[O-] (nitric acid) → O=[N+]([O-])c1ccccc1Cc1cc(F)no1 + O (water): nitration of the aromatic ring with nitric acid; -1.193; -1.104
Fc1cc(Cc2ccccc2)on1 + O[N+](=O)[O-] (nitric acid) → O=[N+]([O-])c1ccc(Cc2cc(F)no2)cc1 + O (water): nitration of the aromatic ring with nitric acid; -1.281; -1.209
Fc1cc(Cc2ccccc2)on1 + ClCl (chlorine) → Fc1cc(C(Cl)c2ccccc2)on1 + Cl (hydrogen chloride): chlorination of a saturated carbon; -1.089; -1.057
C#CCC(C)CC(C)(C)C + [H][H] (hydrogen) → C=CCC(C)CC(C)(C)C: hydrogenation of the C#C bond to C=C; -1.714; -1.333
C#CCC(C)CC(C)(C)C + ClCl (chlorine) → C#CC(Cl)C(C)CC(C)(C)C + Cl (hydrogen chloride): chlorination of a saturated carbon; -1.186; -1.154
C#CCC(C)CC(C)(C)C + C (methane) → C#CCC(C)CC + CC(C)C (isobutane): exchange of groups with methane; 0.120; 0.021
C#CCC(C)CC(C)(C)C + ClCl (chlorine) → C#CCC(C)CC(C)(C)CCl + Cl (hydrogen chloride): chlorination of a saturated carbon; -1.240; -1.208